# Bonds broken and formed (calculated, gas phase, 298.15 K, bond dissociation enthalpies in kcal/mol, ±0.6 kcal/mol)

C=Cc1cccc(C(=O)CC=O)c1 + Cl → C=Cc1cc(C(=O)CC=O)ccc1Cl + [H][H]
Broken: C-H in C=Cc1cccc(C(=O)CC=O)c1 112.6, Cl-H in Cl 103.0
Formed: C-Cl in C=Cc1cc(C(=O)CC=O)ccc1Cl 96.2, H-H in [H][H] 104.1
ΔH = 215.6 - 200.3 = 15.3 kcal/mol